Geometry (calculated, gas phase, Å, at the energy minimum)

18
C4H6BN3O4
N -0.150 0.456 2.029
H -2.099 -0.723 -0.249
C 1.102 0.931 2.353
H 1.772 -0.457 -4.143
C -0.825 0.531 3.227
O 1.031 -0.243 -2.284
H 0.563 -1.694 -3.695
H 1.897 1.010 1.634
H -1.852 0.231 3.333
C 0.825 -0.641 -3.650
B -0.648 -0.016 0.761
C -0.029 -0.379 -1.515
O -1.106 -0.797 -1.866
O 0.284 0.023 -0.276
N -0.069 0.998 4.173
O -1.911 -0.442 0.659
H 0.034 -0.046 -4.095
N 1.180 1.257 3.606
SMILES: COC(=O)OB(O)n1cnnc1

23
C9H10BNO2
H 2.510 -0.060 0.923
H 1.406 2.066 0.212
H 2.510 -2.662 0.768
O -2.371 3.776 -2.103
C 1.549 -2.203 0.554
N -2.509 2.562 -2.135
C -1.596 0.360 -1.532
H -0.696 -1.481 -0.954
O -3.447 1.979 -2.659
B 1.611 -0.648 0.404
H 0.505 -1.793 3.867
C 0.568 1.589 -0.277
H -0.351 3.455 -0.881
C -0.403 2.378 -0.881
H -2.445 -0.085 -2.026
H 1.044 -2.748 -0.240
C 1.166 -1.885 3.019
H -0.382 -2.202 1.650
C 0.489 0.189 -0.283
H 2.229 -1.786 3.197
C -0.609 -0.403 -0.925
C -1.469 1.741 -1.495
C 0.690 -2.139 1.795
SMILES: C=CCBc1ccc([N+](=O)[O-])cc1

36
C11H19N3O2S
C 0.092 -0.125 -0.076
H -1.318 -3.273 2.878
N -0.418 -1.353 -3.229
H -0.178 1.627 -2.303
H -0.511 3.123 1.013
H 0.288 -3.442 2.129
H 0.659 -0.504 -4.483
H -1.899 1.407 -2.501
H 0.743 1.884 2.703
C -0.991 -1.196 -2.099
C 0.955 1.044 2.036
H 3.093 1.169 2.331
C -0.769 -3.262 1.941
C -1.025 -0.028 -1.150
N -1.321 2.402 -0.763
H 1.589 -0.854 -1.454
H 1.576 0.891 -1.287
O -2.140 -1.433 1.250
H -1.954 -0.157 -0.591
H -1.152 -4.067 1.315
S 2.841 -0.193 0.431
C -1.091 1.376 -1.770
C -0.284 2.369 0.258
H 2.517 2.114 0.964
H 0.940 -1.832 0.796
C 2.377 1.181 1.511
H 0.650 2.676 -0.219
N 0.040 -1.428 0.589
H 0.892 0.137 2.640
H -1.546 -2.079 -1.804
C -0.124 1.010 0.950
C -1.030 -1.947 1.245
O 0.326 -0.227 -3.627
H -2.221 2.245 -0.324
H -1.076 0.787 1.438
C 1.472 -0.041 -0.739
SMILES: CC(=O)N[C@]12CSCC[C@H]1CNC[C@H]2/C=N\O

36
C11H19N3O2S
C 0.308 -0.557 1.530
N -0.770 0.743 3.422
O -0.367 1.898 2.723
H -0.623 2.596 3.331
H 0.357 1.873 0.334
H 2.436 1.665 -0.774
C 1.738 0.027 1.678
N -0.487 -1.214 -0.759
H -2.392 -0.470 0.906
C -1.826 0.345 0.454
N 2.503 -0.047 0.450
H -1.652 2.933 -0.852
H 0.462 2.426 -2.067
C -0.477 -0.334 2.799
H 0.427 -1.634 1.450
H 2.522 -1.017 0.166
H 1.996 0.158 -1.558
C 1.893 0.726 -0.630
H -0.139 0.829 -2.480
H -1.273 -1.105 -1.383
C -0.375 -0.099 0.193
C 0.308 -2.284 -1.007
H 1.689 1.060 2.013
C -0.206 -3.191 -2.103
S -2.729 0.810 -1.042
H -1.827 1.192 1.134
C -1.599 2.117 -1.575
H 0.623 -3.436 -2.761
C 0.417 1.076 -0.413
H 2.259 -0.538 2.450
H -0.807 -1.206 3.351
H -1.986 2.481 -2.525
O 1.340 -2.559 -0.411
H -1.018 -2.757 -2.681
H -0.552 -4.117 -1.646
C -0.174 1.609 -1.715
SMILES: CC(=O)N[C@]12CSCC[C@@H]1CNC[C@H]2/C=N\O

23
C9H12S2
H 2.683 -1.283 -3.759
H 1.576 1.007 -0.398
S 1.680 -1.211 0.495
H 0.570 -2.790 -0.842
H -2.972 2.037 -0.492
H 3.085 -1.474 -2.040
H 0.066 0.201 2.946
H -0.608 1.566 -1.049
H -0.500 -1.426 -0.488
C -0.111 0.865 0.914
C -0.599 0.613 2.198
H 2.000 0.953 1.317
C -2.784 1.394 1.546
C 2.361 -1.715 -2.815
C -2.310 1.640 0.264
C 0.510 -1.704 -0.786
C 1.316 0.566 0.563
H 2.275 -2.794 -2.925
C -1.924 0.879 2.514
H -3.815 1.601 1.793
S 0.766 -0.984 -2.418
C -0.979 1.375 -0.049
H -2.287 0.687 3.513
SMILES: CSCSCc1ccccc1

28
C9H8N6O4S
H 0.834 2.825 -1.648
H -3.235 -3.822 1.888
O -3.413 -0.712 1.125
N 2.364 -0.428 1.053
C 1.656 2.608 -0.978
C -0.256 -0.800 -0.618
C -3.044 -2.833 1.507
H -1.003 1.927 0.112
O 1.987 -0.845 -1.900
C -1.929 -2.354 0.747
C -1.754 1.290 -0.357
O 3.860 0.803 1.963
N 3.298 1.594 1.002
S 0.938 0.060 -1.581
N 1.521 1.220 -0.516
O 0.277 0.810 -2.594
C -1.405 -0.152 -0.160
H 2.604 2.760 -1.491
C 2.394 0.823 0.470
C -0.005 -2.168 -0.371
N 3.250 -0.432 1.943
H 1.615 3.253 -0.105
C -2.235 -1.015 0.547
H -2.719 1.503 0.093
N -3.907 -1.886 1.728
H -1.783 1.536 -1.415
N -0.825 -2.963 0.301
H 0.912 -2.600 -0.744
SMILES: Cc1c(S(=O)(=O)N(C)c2nnon2)cnc2cnoc12